**Conformers (computed, isolated molecules, atoms numbered as in the SMILES, hydrogens last, machine-learned potential, ±0.4 kJ/mol)**

CC(=O)CCC(=O)C(=O)C[N+](=O)[O-]

conformer  shape                                                                                       ΔE (kJ/mol)
1          C1-C2-C4-C5 168°; C2-C4-C5-C6 56°; C4-C5-C6-O7 57°; C5-C6-C8-O9 -24°; C6-C8-C10-N11 175°    0.0
2          C1-C2-C4-C5 161°; C2-C4-C5-C6 44°; C4-C5-C6-O7 -144°; C5-C6-C8-O9 24°; C6-C8-C10-N11 -178°  0.7
3          C1-C2-C4-C5 170°; C2-C4-C5-C6 58°; C4-C5-C6-O7 48°; C5-C6-C8-O9 -1°; C6-C8-C10-N11 67°      2.8
4          C1-C2-C4-C5 -179°; C2-C4-C5-C6 63°; C4-C5-C6-O7 27°; C5-C6-C8-O9 13°; C6-C8-C10-N11 62°     2.9

CC(=O)CCC(=O)C(=O)Cc1ccc(C)cc1

conformer  shape                                                                                         ΔE (kJ/mol)
1          C1-C2-C4-C5 -164°; C2-C4-C5-C6 67°; C4-C5-C6-O7 7°; C5-C6-C8-O9 10°; C6-C8-C10-C11 79°        0.0
2          C1-C2-C4-C5 -180°; C2-C4-C5-C6 65°; C4-C5-C6-O7 25°; C5-C6-C8-O9 3°; C6-C8-C10-C11 82°        0.6
3          C1-C2-C4-C5 174°; C2-C4-C5-C6 62°; C4-C5-C6-O7 38°; C5-C6-C8-O9 -2°; C6-C8-C10-C11 84°        0.9
4          C1-C2-C4-C5 -177°; C2-C4-C5-C6 -45°; C4-C5-C6-O7 152°; C5-C6-C8-O9 -33°; C6-C8-C10-C11 -150°  3.8
5          C1-C2-C4-C5 168°; C2-C4-C5-C6 -65°; C4-C5-C6-O7 -13°; C5-C6-C8-O9 10°; C6-C8-C10-C11 -176°    4.3

CC(=O)NCC(=O)C(=O)CC(F)(F)F

conformer  shape                                                                                       ΔE (kJ/mol)
1          C1-C2-N4-C5 177°; C2-N4-C5-C6 -38°; N4-C5-C6-O7 150°; C5-C6-C8-O9 -33°; C6-C8-C10-C11 179°  0.0
2          C1-C2-N4-C5 180°; C2-N4-C5-C6 -179°; N4-C5-C6-O7 0°; C5-C6-C8-O9 1°; C6-C8-C10-C11 -180°    8.3
3          C1-C2-N4-C5 -176°; C2-N4-C5-C6 64°; N4-C5-C6-O7 22°; C5-C6-C8-O9 -15°; C6-C8-C10-C11 175°   8.4
4          C1-C2-N4-C5 -179°; C2-N4-C5-C6 174°; N4-C5-C6-O7 1°; C5-C6-C8-O9 -16°; C6-C8-C10-C11 -88°   8.6
5          C1-C2-N4-C5 -179°; C2-N4-C5-C6 -179°; N4-C5-C6-O7 0°; C5-C6-C8-O9 13°; C6-C8-C10-C11 90°    8.6